**Geometry (computed, isolated molecules, Å, at the energy minimum)**

C(=C/[C@@H]1CCNN1)/[C@H]1CCc2ccccc21, C14H18N2:

34
C(=C/[C@@H]1CCNN1)/[C@H]1CCc2ccccc21 C14H18N2
H -0.9262 -0.8840 1.8323
H 0.6165 1.0599 0.0183
N -1.9411 -0.0629 -2.2636
C -0.7935 -0.2185 0.9841
H 4.7586 -2.9564 0.4257
C -4.0146 0.9485 -2.1500
C 3.9296 -1.1759 1.2915
H 0.6630 0.5232 3.0002
C 2.5985 0.9159 2.1287
C 2.8043 -0.3662 1.3643
H -4.5827 0.1596 -1.6536
H -3.6176 1.8399 -0.1768
C 3.8919 -2.3133 0.4874
C -1.8432 -0.0118 0.1826
H 3.0641 1.7485 1.5948
H 3.0272 0.8901 3.1298
C 0.5802 0.3559 0.8538
H 2.7314 -3.5164 -0.8567
H 0.7292 2.0920 2.1996
C -1.8822 0.8208 -1.0584
C 2.7449 -2.6312 -0.2367
H 0.7244 -2.0592 -0.7281
C 1.6574 -0.6882 0.6406
H -4.7111 1.5822 -2.6959
H -0.9896 1.4384 -1.1329
H -2.7197 1.0189 -3.7137
H 4.8229 -0.9335 1.8523
C -3.1452 1.7042 -1.1485
N -3.0661 0.3188 -3.0683
H -2.8891 2.6874 -1.5428
H -2.1335 -1.0082 -1.9546
C 1.0682 1.0594 2.1391
C 1.6167 -1.8168 -0.1656
H -2.7737 -0.5211 0.4211

Rotational constants (GHz): 1.176, 0.257, 0.223

C(=C\[C@H]1CCc2ccccc21)/[C@H]1CCNN1, C14H18N2:

34
C(=C\[C@H]1CCc2ccccc21)/[C@H]1CCNN1 C14H18N2
H 1.8326 1.1071 0.0455
N -1.9298 1.8778 2.9484
H -3.2778 -0.1630 0.7150
C 1.9581 -1.1080 -4.1501
H 3.6157 -2.1824 -3.2948
C 2.7822 -1.5192 -3.1042
H 1.5577 -1.8370 0.7211
C 1.3480 0.1376 -0.1127
H -0.6366 -0.6991 0.3029
H -0.2278 0.8506 -2.4306
C -0.5752 1.2769 1.0115
C 0.8817 -0.2569 -3.9111
H -1.2609 1.3206 3.4711
H 4.1251 -0.7092 -0.4576
H -2.5195 2.1185 0.9877
C 2.5111 -1.0716 -1.8189
C -3.7707 0.4017 2.7841
H -3.8594 -0.4383 3.4708
C 3.2445 -1.3525 -0.5333
C -2.7814 0.0913 1.6499
H 2.6376 -0.6665 1.4797
H 2.1508 -1.4572 -5.1549
C 0.6119 0.1948 -2.6207
C 2.2023 -0.9759 0.5313
H 0.0253 2.1764 1.1090
H -3.7889 2.3874 3.2965
H 3.5845 -2.3837 -0.4495
H -2.1327 -0.7391 1.9299
H -4.7667 0.6327 2.4068
C 1.4321 -0.2206 -1.5815
N -3.2181 1.5794 3.5026
C -1.9593 1.3742 1.5658
H 0.2487 0.0495 -4.7320
C -0.0449 0.2039 0.4226

Rotational constants (GHz): 1.336, 0.219, 0.201

C(=C\[C@@H]1CCNN1)/[C@H]1CCc2ccccc21, C14H18N2:

34
C(=C\[C@@H]1CCNN1)/[C@H]1CCc2ccccc21 C14H18N2
C 1.5624 1.9734 -0.3592
C -2.5279 -2.1503 -0.1350
H 1.8927 2.5860 0.4804
H 0.8477 -1.3222 2.6855
C 0.8518 0.4054 1.4502
C 0.1507 -0.7950 2.0310
N 2.5833 2.1584 -2.5132
H -0.9938 0.6005 3.3033
C 1.1443 2.3581 -2.6813
C 0.6546 2.7871 -1.3023
H -0.0430 -4.1187 -1.3512
H -2.3002 0.5839 1.2477
H 1.2689 -2.8515 0.3281
H 0.6965 1.4063 -2.9732
H -3.2199 -0.5726 2.2056
H 2.7713 0.6121 -1.3053
C -1.1151 -0.3646 2.8132
C -1.7934 -1.4533 0.8152
H 0.9491 3.0864 -3.4662
H 0.4252 0.0989 -0.5807
H -3.5847 -1.9596 -0.2666
C -0.5260 -3.3651 -0.7450
H 3.0355 3.0652 -2.4970
C -0.4321 -1.7055 0.9798
H -0.4004 2.5817 -1.1268
N 2.7506 1.6180 -1.1918
H -1.3291 -1.1120 3.5781
H -2.4463 -3.6681 -1.6508
C -1.8855 -3.1107 -0.9136
C 0.2117 -2.6579 0.2017
H 1.3276 1.0627 2.1733
H 0.8247 3.8548 -1.1626
C -2.2425 -0.3756 1.7678
C 0.8911 0.7437 0.1608

Rotational constants (GHz): 0.853, 0.319, 0.282

CN(/C=C/[SiH3])Cc1cccs1, C8H13NSSi:

24
CN(/C=C/[SiH3])Cc1cccs1 C8H13NSSi
H 2.8205 3.6226 0.5056
H -1.9940 1.4796 1.3414
H -2.4636 -0.1981 1.0385
H -0.7580 -0.4136 -2.0916
C 0.4792 -3.6906 0.5261
C -0.1426 1.5186 -0.5918
H 0.3864 -4.6905 0.9201
H 2.6160 -3.3040 0.8749
H -0.8660 0.1624 1.7207
C -0.2221 -1.7020 -0.4602
C -1.0922 -0.6460 -1.0799
C 0.3368 2.4635 0.2450
C -1.6337 0.5050 1.0183
H 1.1095 5.0645 -0.2871
N -1.1337 0.6001 -0.3344
C 1.6511 -2.9920 0.5131
C -0.5972 -2.9445 -0.0299
H -2.1036 -1.0491 -1.1528
H 0.2407 1.4520 -1.6058
H -0.0352 2.4998 1.2625
Si 1.5986 3.6687 -0.3265
H 1.9595 3.3369 -1.7223
H -1.6105 -3.3098 -0.1132
S 1.4540 -1.4335 -0.1707

Rotational constants (GHz): 1.573, 0.443, 0.378

CN(/C=C\[SiH3])Cc1cccs1, C8H13NSSi:

24
CN(/C=C\[SiH3])Cc1cccs1 C8H13NSSi
H -0.3261 -2.2457 1.1331
H -2.2330 1.0729 -0.3786
C 1.0116 -0.5863 1.3976
H -0.8970 -0.9721 2.2048
H -0.7965 2.0310 -2.5439
H -3.0668 1.3367 -2.6521
H 4.2879 0.4010 0.5654
S 2.1395 -0.6513 0.0984
C 3.3288 0.1851 1.0046
H -0.5096 1.3965 -0.0715
C -0.3688 -1.1648 1.2693
Si -1.6806 0.9308 -2.9803
C -1.2195 -0.7228 -2.2972
H 3.4725 1.0417 2.9785
H -1.1032 -1.4799 -3.0655
H 0.9976 0.2245 3.3910
H -1.5877 0.8270 -4.4504
C 2.8802 0.5076 2.2520
H -1.6197 1.0757 1.2724
C -1.0095 -1.2160 -1.0556
C 1.5456 0.0668 2.4733
N -1.1421 -0.6120 0.1711
C -1.3789 0.8127 0.2435
H -0.7249 -2.2593 -0.9598

Rotational constants (GHz): 1.623, 0.453, 0.420